## Enthalpies of homolysis, computed (isolated molecules, 298.15 K, ±0.02 eV)

### NCC1CCC2CCC12

bond,radicals formed,enthalpy of homolysis (eV)
C-H,NCC1CC[C]2CCC21 + [H],4.421
C-H,NCC1CCC2CC[C]12 + [H],4.409
N-H,[NH]CC1CCC2CCC12 + [H],4.306
C-H,NCC1CCC2[CH]CC21 + [H],4.292
C-H,NCC1[CH]CC2CCC12 + [H],4.286
C-H,NCC1CCC2C[CH]C12 + [H],4.274
C-H,NCC1C[CH]C2CCC21 + [H],4.214
C-H,NC[C]1CCC2CCC12 + [H],4.157
C-H,N[CH]C1CCC2CCC12 + [H],3.981
C-N,[NH2] + [CH2]C1CCC2CCC12,3.698
C-C,[CH2]N + [CH]1CCC2CCC12,3.458

### NCC1CCCC(OC(=O)c2nccc3cnccc23)C1

bond,radicals formed,enthalpy of homolysis (eV)
C-H,NCC1CCCC(OC(=O)c2nccc3cnc[c]c23)C1 + [H],4.933
C-H,NCC1CCCC(OC(=O)c2nc[c]c3cnccc23)C1 + [H],4.922
C-H,NCC1CCCC(OC(=O)c2nccc3cn[c]cc23)C1 + [H],4.735
C-H,NCC1CCCC(OC(=O)c2n[c]cc3cnccc23)C1 + [H],4.721
C-H,NCC1CCCC(OC(=O)c2nccc3[c]nccc23)C1 + [H],4.605
C-O,NCC1CCCC([O])C1 + O=[C]c1nccc2cnccc12,4.373
C-H,NCC1[CH]C(OC(=O)c2nccc3cnccc23)CCC1 + [H],4.349
C-H,NCC1CC[CH]C(OC(=O)c2nccc3cnccc23)C1 + [H],4.328
C-H,NCC1CCC[C](OC(=O)c2nccc3cnccc23)C1 + [H],4.308
C-H,NCC1C[CH]CC(OC(=O)c2nccc3cnccc23)C1 + [H],4.302
N-H,[NH]CC1CCCC(OC(=O)c2nccc3cnccc23)C1 + [H],4.298
C-H,NCC1[CH]CCC(OC(=O)c2nccc3cnccc23)C1 + [H],4.288
C-H,NC[C]1CCCC(OC(=O)c2nccc3cnccc23)C1 + [H],4.231
C-C,NCC1CCCC(O[C]=O)C1 + [c]1nccc2cnccc12,4.178
C-H,N[CH]C1CCCC(OC(=O)c2nccc3cnccc23)C1 + [H],4.003
C-O,NCC1C[CH]CCC1 + [O]C(=O)c1nccc2cnccc12,3.971
C-N,[NH2] + [CH2]C1CCCC(OC(=O)c2nccc3cnccc23)C1,3.707
C-C,[CH2]N + O=C(OC1C[CH]CCC1)c1nccc2cnccc12,3.539

### NCC1CCCCCC1

bond,radicals formed,enthalpy of homolysis (eV)
N-H,[NH]CC1CCCCCC1 + [H],4.294
C-H,NCC1[CH]CCCCC1 + [H],4.153
C-H,NCC1CC[CH]CCC1 + [H],4.149
C-H,NCC1C[CH]CCCC1 + [H],4.145
C-H,NC[C]1CCCCCC1 + [H],4.116
C-H,N[CH]C1CCCCCC1 + [H],4.010
C-N,[NH2] + [CH2]C1CCCCCC1,3.708
C-C,[CH2]N + [CH]1CCCCCC1,3.391

### NCC1CCCCCN1

bond,radicals formed,enthalpy of homolysis (eV)
N-H,[NH]CC1CCCCCN1 + [H],4.290
C-H,NCC1C[CH]CCCN1 + [H],4.152
C-H,NCC1CC[CH]CCN1 + [H],4.142
C-H,NCC1CCC[CH]CN1 + [H],4.141
C-H,NCC1[CH]CCCCN1 + [H],4.137
N-H,NCC1CCCCC[N]1 + [H],4.060
C-H,NCC1CCCC[CH]N1 + [H],3.974
C-H,N[CH]C1CCCCCN1 + [H],3.955
C-H,NC[C]1CCCCCN1 + [H],3.807
C-N,[NH2] + [CH2]C1CCCCCN1,3.777
C-C,[CH2]N + [CH]1CCCCCN1,3.215

### NCC1CCCCNO1

bond,radicals formed,enthalpy of homolysis (eV)
N-H,[NH]CC1CCCCNO1 + [H],4.355
C-H,NCC1C[CH]CCNO1 + [H],4.280
C-H,NCC1CC[CH]CNO1 + [H],4.248
C-H,NCC1[CH]CCCNO1 + [H],4.242
C-H,NC[C]1CCCCNO1 + [H],4.172
C-H,NCC1CCC[CH]NO1 + [H],4.050
C-H,N[CH]C1CCCCNO1 + [H],3.990
N-H,NCC1CCCC[N]O1 + [H],3.843
C-N,[NH2] + [CH2]C1CCCCNO1,3.806
C-C,[CH2]N + [CH]1CCCCNO1,3.519

### NCC1CCCN1

bond,radicals formed,enthalpy of homolysis (eV)
N-H,[NH]CC1CCCN1 + [H],4.322
C-H,NCC1C[CH]CN1 + [H],4.227
C-H,NCC1[CH]CCN1 + [H],4.224
N-H,NCC1CCC[N]1 + [H],3.997
C-H,N[CH]C1CCCN1 + [H],3.982
C-H,NCC1CC[CH]N1 + [H],3.954
C-H,NC[C]1CCCN1 + [H],3.901
C-N,[NH2] + [CH2]C1CCCN1,3.763
C-C,[CH2]N + [CH]1CCCN1,3.282

### NCC1CCCNC1

bond,radicals formed,enthalpy of homolysis (eV)
C-H,NCC1C[CH]CNC1 + [H],4.350
N-H,[NH]CC1CCCNC1 + [H],4.325
C-H,NCC1[CH]CCNC1 + [H],4.313
C-H,NC[C]1CCCNC1 + [H],4.285
N-H,NCC1CCC[N]C1 + [H],4.138
C-H,N[CH]C1CCCNC1 + [H],4.017
C-H,NCC1[CH]NCCC1 + [H],3.990
C-H,NCC1CC[CH]NC1 + [H],3.980
C-N,[NH2] + [CH2]C1CCCNC1,3.721
C-C,[CH2]N + [CH]1CCCNC1,3.589

### NCC1CCCOCC1

bond,radicals formed,enthalpy of homolysis (eV)
N-H,[NH]CC1CCCOCC1 + [H],4.295
C-H,NCC1[CH]CCOCC1 + [H],4.203
C-H,NCC1[CH]COCCC1 + [H],4.179
C-H,NCC1C[CH]COCC1 + [H],4.172
C-H,NC[C]1CCCOCC1 + [H],4.141
C-H,NCC1CC[CH]OCC1 + [H],4.057
C-H,NCC1C[CH]OCCC1 + [H],4.052
C-H,N[CH]C1CCCOCC1 + [H],3.995
C-N,[NH2] + [CH2]C1CCCOCC1,3.713
C-C,[CH2]N + [CH]1CCCOCC1,3.436